Distorted molecules, calculated positions (Å) and forces (eV/Å, ±0.009). Atoms in the order of the SMILES, hydrogens last

# C=C(CO/C=C/[Si](C)(C)C)CC(C)=O

Energy above the relaxed shape: 2.189 eV

atom  x (Å)   y (Å)   z (Å)   Fx (eV/Å)  Fy (eV/Å)  Fz (eV/Å)
C1    2.636   2.533   2.311   -5.276     0.183      0.139
C2    1.398   2.093   1.898   2.159      1.951      0.333
C3    1.169   1.019   0.927   5.212      -1.898     0.923
O4    0.311   1.308   -0.047  -1.989     0.140      -1.580
C5    -0.021  0.257   -0.872  -1.567     3.816      -0.175
C6    0.436   -0.937  -0.950  0.043      -2.529     -0.847
Si7   -0.143  -2.177  -2.215  1.185      1.637      -0.698
C8    -0.809  -3.619  -1.409  0.534      -2.872     -0.585
C9    1.298   -2.620  -3.332  -0.398     -4.703     4.045
C10   -1.415  -1.405  -3.283  -1.907     0.262      -0.320
C11   0.184   2.737   2.336   -3.781     1.962      0.877
C12   -0.846  1.744   2.998   -1.293     5.147      -1.903
C13   -2.281  2.305   3.088   1.989      -0.076     4.664
O14   -0.496  0.732   3.422   1.143      -4.563     1.874
H15   2.638   3.343   3.012   0.498      0.106      0.254
H16   3.432   2.118   1.870   3.187      -1.220     -1.134
H17   0.900   0.147   1.519   -0.326     -0.407     -0.158
H18   2.232   0.788   0.474   -1.667     0.059      0.657
H19   -0.773  0.649   -1.511  -0.547     0.089      -0.665
H20   1.136   -1.176  -0.232  1.660      -0.886     1.332
H21   -1.616  -3.436  -0.789  -1.772     0.831      1.312
H22   -1.187  -4.442  -2.073  0.631      0.757      0.277
H23   -0.068  -4.059  -0.743  0.210      -0.176     -0.071
H24   1.727   -1.892  -3.842  1.757      3.408      -2.348
H25   2.135   -3.120  -2.669  -1.441     0.961      -1.133
H26   0.976   -3.430  -3.980  -0.011     0.002      -0.325
H27   -1.737  -2.210  -4.014  0.187      1.019      0.657
H28   -2.349  -1.080  -2.676  1.475      -0.457     -1.118
H29   -1.011  -0.540  -3.853  -0.413     -0.512     0.318
H30   -0.437  3.288   1.537   1.172      -1.040     0.536
H31   0.263   3.577   3.080   0.509      -0.874     -0.385
H32   -2.944  1.805   3.796   0.444      -0.661     -0.089
H33   -2.751  2.340   2.224   -1.881     0.255      -4.271
H34   -2.243  3.303   3.524   0.277      0.289      -0.392

# C=C(CO/C=C\N(C)C)[C@H]1CO1

Energy above the relaxed shape: 1.773 eV

atom  x (Å)   y (Å)   z (Å)   Fx (eV/Å)  Fy (eV/Å)  Fz (eV/Å)
C1    1.633   -0.361  -2.916  0.305      -3.186     1.947
C2    0.548   -0.645  -2.173  0.328      -0.192     -0.836
C3    0.364   -1.933  -1.459  6.191      2.188      3.871
O4    0.092   -1.656  0.024   -4.424     -3.461     -4.658
C5    0.961   -1.019  0.694   4.881      -0.086     -0.092
C6    0.708   -0.061  1.538   4.225      1.923      2.337
N7    -0.362  0.656   1.886   -2.811     0.058      -0.317
C8    -0.280  1.360   3.145   -4.522     -1.856     -0.455
C9    -1.641  -0.053  1.678   -0.239     1.346      1.894
C10   -0.627  0.260   -2.103  3.193      0.366      -0.782
C11   -0.496  1.460   -1.342  -0.898     2.220      -0.070
O12   -0.496  1.481   -2.839  -0.185     -0.167     1.323
H13   1.677   0.480   -3.475  0.089      2.519      -1.567
H14   2.514   -1.049  -2.947  -0.982     0.611      0.114
H15   -0.299  -2.525  -1.898  -3.464     -2.405     -0.965
H16   1.380   -2.511  -1.438  -1.652     0.930      -0.200
H17   2.045   -1.326  0.538   -1.271     0.389      0.377
H18   1.648   0.309   2.069   -1.182     -0.587     -0.796
H19   -0.469  0.653   3.950   0.537      -0.158     0.560
H20   0.591   1.852   3.217   2.907      1.767      0.440
H21   -1.176  2.010   3.194   0.792      0.170      -0.078
H22   -2.430  0.665   1.936   0.021      -0.109     -0.336
H23   -1.719  -0.341  0.666   -0.174     -0.495     -0.832
H24   -1.811  -0.899  2.382   0.489      0.156      -0.494
H25   -1.525  -0.205  -2.228  -2.544     -1.112     -0.028
H26   0.480   1.794   -0.936  -0.907     -0.552     -0.068
H27   -1.446  1.891   -0.922  1.295      -0.277     -0.288